Geometry and vibrations of CSc1cccc(/C=C\Oc2ccccc2)c1, C15H14OS, computed (gas phase, Å, at the energy minimum)

Harmonic vibrations (cm^-1): 16, 26, 36, 48, 86, 120, 162, 171, 206, 257, 267, 279, 352, 400, 413, 421, 439, 467, 491, 508, 568, 615, 622, 690, 701, 704, 731, 752, 768, 770, 809, 841, 853, 897, 909, 913, 919, 946, 974, 982, 988, 992, 1001, 1012, 1018, 1043, 1081, 1099, 1113, 1130, 1172, 1186, 1190, 1228, 1264, 1286, 1316, 1324, 1348, 1352, 1364, 1439, 1458, 1476, 1491, 1492, 1512, 1530, 1615, 1635, 1640, 1648, 1708, 3044, 3133, 3147, 3168, 3176, 3184, 3186, 3189, 3194, 3200, 3204, 3209, 3215, 3262
Zero-point energy: 650.7 kJ/mol
Entropy at 298.15 K (vibrations below 60 cm^-1 counted as 60): 524.3 J/(mol K)
Rotational constants (GHz): 0.747, 0.220, 0.177

31
C15H14OS
C 2.4306 -2.0612 -1.0213
S 1.4607 -3.4591 -1.5942
C -0.1726 -3.0170 -1.1121
C -1.1867 -3.9247 -1.4380
C -2.4981 -3.6423 -1.0919
C -2.8131 -2.4641 -0.4252
C -1.8120 -1.5478 -0.0930
C -2.2064 -0.3214 0.5985
C -1.4617 0.7139 1.0024
O -0.1007 0.7546 0.8856
C 0.4872 1.9967 0.8472
C 1.7732 2.0916 1.3675
C 2.4340 3.3112 1.3283
C 1.8163 4.4310 0.7774
C 0.5348 4.3192 0.2545
C -0.1375 3.1002 0.2792
C -0.4843 -1.8390 -0.4419
H 2.3812 -1.9634 0.0610
H 3.4554 -2.2768 -1.3140
H 2.1106 -1.1365 -1.4962
H -0.9421 -4.8410 -1.9582
H -3.2802 -4.3446 -1.3446
H -3.8395 -2.2504 -0.1587
H -3.2605 -0.2270 0.8250
H -1.9029 1.5670 1.5013
H 2.2318 1.2134 1.7984
H 3.4321 3.3890 1.7351
H 2.3328 5.3792 0.7523
H 0.0533 5.1795 -0.1882
H -1.1218 3.0054 -0.1559
H 0.2864 -1.1356 -0.1804